**Star of single atoms of H, Na and O, Na4H8O8, calculated**

Start (Å):
H (-0.43, 3.94, -0.05); H (-1.01, 2.40, -0.04); H (-1.43, 0.95, -0.00); O (-1.88, -0.50, -0.05); O (-2.40, -2.02, 0.03); O (-2.93, -3.59, 0.06); O (-1.43, -3.16, -0.05); H (-0.14, -2.22, 0.01); Na (1.13, -1.29, 0.01); O (2.34, -0.33, 0.04); Na (3.68, 0.52, -0.03); H (4.91, 1.43, -0.00); Na (2.47, 1.63, 0.06); O (0.82, 1.66, -0.07); O (-2.37, 1.75, -0.00); H (-3.97, 1.64, 0.05); O (-3.64, 0.54, -0.08); Na (1.50, -3.07, 0.10); H (2.78, -4.09, -0.02); H (2.42, -1.92, -0.06)

Relaxed: Na4H5O6, H2 (hydrogen), O2 and H
Energy released: 3334 kJ/mol, ±2%

Relaxed positions (Å):
H (1.24, 5.05, -0.18); H (0.54, 4.80, -0.23); H (-0.60, 1.65, 0.80); O (-2.54, -1.19, -0.98); O (-3.52, -0.79, -0.40); O (-4.67, -4.23, -0.33); O (-3.47, -4.39, -0.35); H (-0.32, -3.69, 0.99); Na (-0.03, -1.74, 0.17); O (2.11, -2.25, -0.49); Na (2.67, -0.26, 0.33); H (3.35, 1.73, 0.44); Na (1.47, 2.54, 0.55); O (0.39, 0.44, 0.58); O (-0.95, 2.59, 0.92); H (-2.08, 3.08, -0.51); O (-1.12, 2.98, -0.47); Na (1.56, -4.15, 0.38); H (3.96, -5.65, 0.08); H (2.44, -2.30, -1.39)

Heated to 2200 K, 1.5 ps at each temperature: Na3H3O3, H2O (water), H2, 2 O2, Na and H